**Calculated isomers (isolated molecules, 298.15 K, from a machine-learned potential, ±0.3 kcal/mol)**

**C4H8BrNO**

| isomer | enthalpy above the lowest of these (kcal/mol) |
| --- | --- |
| ON1CC[C@H](Br)C1 | 35.3 |
| BrN1CCOCC1 | 32.5 |
| O[C@H]1CCN(Br)C1 | 24.5 |
| N[C@H](Br)C[C@H]1CO1 | 21.5 |
| Br[C@H]1CNCCO1 | 9.2 |
| CCC(=N)OCBr | 6.0 |
| NCC[C@H](Br)C=O | 5.9 |
| CC(=O)CNCBr | 0.0 |

**C15H15N7O2**

| isomer | enthalpy above the lowest of these (kcal/mol) |
| --- | --- |
| CNc1nnc(/C(O)=C\c2cnon2)nc1CNc1ccccc1 | 6.3 |
| CNc1nnc(/C(O)=C/c2cnon2)nc1CNc1ccccc1 | 0.0 |

**C6H9F3O**

| isomer | enthalpy above the lowest of these (kcal/mol) |
| --- | --- |
| C[C@H]1C[C@@H](C(F)(F)F)CO1 | 0.2 |
| C[C@H]1C[C@H](C(F)(F)F)CO1 | 0.0 |